# Proton affinities (computed, gas phase, 298.15 K, machine-learned potential, ±0.5 kcal/mol)

## CC(=N)C(C)(C)C

ion formed,atom,proton affinity (kcal/mol)
CC(=[NH2+])C(C)(C)C,N,229.4

## CC(=O)Nc1ccc2nc(Br)[nH]c2c1

ion formed,atom,proton affinity (kcal/mol)
CC(=O)Nc1ccc2[nH+]c(Br)[nH]c2c1,N,226.1
CC(=[OH+])Nc1ccc2nc(Br)[nH]c2c1,O,214.5

## O=[N+]([O-])c1cccc2ccc(CO)cc12

ion formed,atom,proton affinity (kcal/mol)
O=[N+]([O-])c1cccc2ccc(C[OH2+])cc12,O,189.3

## COP(C)(=O)OCCCO

ion formed,atom,proton affinity (kcal/mol)
COP(C)(=[OH+])OCCCO,O,222.6
COP(C)(=O)[OH+]CCCO,O,198.0

## O=[N+]([O-])COCS

ion formed,atom,proton affinity (kcal/mol)
O=[N+]([O-])COC[SH2+],S,182.9
O=[N+]([O-])C[OH+]CS,O,175.9